A distorted molecule, computed positions (bohr) and forces (hartree/bohr, ±0.00018). Atoms in the order of the SMILES, hydrogens last

## C[C@@H](Cc1ccc(C#N)cc1)OC(=O)CC(F)F

Energy above the relaxed shape: 0.0222 hartree

atom x y z Fx Fy Fz
C1 -0.794 -6.406 -2.411 -0.0174 -0.0150 0.0148
C2 -0.950 -3.836 -1.276 -0.0068 0.0226 0.0024
C3 -0.550 -3.746 1.592 0.0364 -0.0317 -0.0175
C4 -0.663 -1.199 2.665 0.0098 0.0178 0.0015
C5 1.460 0.372 2.885 -0.0072 -0.0136 0.0050
C6 1.227 2.798 3.879 0.0644 -0.0080 -0.0198
C7 -1.023 3.751 4.556 -0.0706 0.0179 0.0080
C8 -1.354 6.326 5.437 0.0149 -0.0222 -0.0032
N9 -1.418 8.352 6.231 -0.0045 0.0139 0.0036
C10 -3.258 2.287 4.267 0.0448 -0.0372 -0.0127
C11 -2.974 -0.230 3.327 -0.0108 0.0513 0.0199
O12 0.972 -2.313 -2.498 0.0004 0.0107 -0.0001
C13 0.312 0.058 -3.322 0.0434 -0.0450 0.0016
O14 -1.718 0.919 -3.183 -0.0484 0.0228 0.0052
C15 2.517 1.302 -4.590 -0.0113 0.0002 0.0010
C16 2.449 4.046 -4.061 -0.0060 0.0289 -0.0547
F17 3.136 4.509 -1.732 0.0063 0.0077 0.0289
F18 4.246 5.261 -5.658 -0.0201 -0.0137 0.0182
H19 1.031 -7.193 -2.104 0.0154 -0.0079 0.0047
H20 -1.135 -6.450 -4.389 -0.0030 0.0070 -0.0177
H21 -2.225 -7.673 -1.576 0.0069 0.0056 0.0005
H22 -2.748 -2.922 -1.603 -0.0063 0.0000 -0.0078
H23 -1.868 -5.065 2.434 -0.0063 0.0009 0.0040
H24 1.358 -4.588 1.871 -0.0092 0.0051 0.0035
H25 3.279 -0.419 2.368 -0.0001 0.0059 0.0004
H26 2.973 3.943 3.948 -0.0150 -0.0052 0.0033
H27 -5.038 2.953 4.835 -0.0187 0.0101 0.0043
H28 -4.623 -1.328 3.135 -0.0170 -0.0132 -0.0020
H29 4.270 0.569 -4.000 0.0202 -0.0114 0.0101
H30 2.368 0.954 -6.579 -0.0034 0.0007 -0.0125
H31 0.565 4.909 -4.501 0.0191 -0.0050 0.0072